Binding of pairs of molecules, computed (isolated molecules, best geometry found, against the relaxed molecules far apart, ±0.004 eV)

pair: energy gained on contact (eV), closest contact
c1ccsc1 with ClCl: 0.139, C···Cl 3.10 Å
OC1=NNCC1 with CC(N)=O: 0.721, H···O 1.67 Å

11
c1ccsc1 and ClCl, energy gained on contact 0.139 eV
C 0.4016 0.4171 -0.9443
C 0.4462 -0.9944 -0.7763
C 0.9619 -1.3562 0.4353
S 1.3918 0.0078 1.3731
C 0.8840 1.0861 0.1478
H 0.0348 0.9121 -1.8299
H 0.1088 -1.7035 -1.5155
H 1.1062 -2.3486 0.8262
H 0.9700 2.1498 0.2899
Cl -2.2249 0.8920 0.6275
Cl -4.0804 0.9378 1.3660

21
OC1=NNCC1 and CC(N)=O, energy gained on contact 0.721 eV
O 1.5505 1.0471 -0.2638
C 0.4126 1.1980 -0.9173
N -0.6199 0.4453 -0.8101
N -1.6693 1.0383 -1.5850
C -1.0052 1.8903 -2.5932
C 0.2224 2.3703 -1.8332
H 1.5093 0.2696 0.3510
H -2.1690 0.2770 -2.0244
H -1.6719 2.6865 -2.9120
H -0.6914 1.3076 -3.4651
H 1.0926 2.5572 -2.4555
H 0.0190 3.2618 -1.2366
C 0.8260 -2.6289 2.9860
C 0.6312 -1.6480 1.8611
N -0.5992 -1.5423 1.3438
O 1.5809 -0.9743 1.4575
H -0.0445 -3.2571 3.1575
H 1.6872 -3.2506 2.7573
H 1.0500 -2.0708 3.8926
H -1.3491 -2.0957 1.7084
H -0.7625 -0.8812 0.5811